Calculated heats of reaction (isolated molecules, 298.15 K, ±0.7 kcal/mol)

reaction                                                                        type                                heat of reaction (kcal/mol)  ΔG (kcal/mol)  log10 K
CS(=O)C1CC(=O)N1 + chlorine, ClCl ⇌ O=C1CC(S(=O)CCl)N1 + hydrogen chloride, Cl  chlorination of a saturated carbon  -24.4                        -23.9          17.5
NC(Br)C(=O)NCCl + water, O ⇌ NC(Br)C(=O)NCO + hydrogen chloride, Cl             exchange of chlorine for hydroxyl   0.7                          1.4            -1.0
COCCCCCCc1ccccc1 + methane, C ⇌ CCCCOC + CCCc1ccccc1                            exchange of groups with methane     2.1                          -1.3           0.9
C#CCOC(=O)C=Cc1ccc(C#N)cc1 + water, O ⇌ C#CCOC(=O)C(O)Cc1ccc(C#N)cc1            addition of water to the C=C bond   -8.4                         3.9            -2.8